A distorted molecule: calculated positions (Å) and forces (kJ/mol/Å, ±0.9); atoms in the order of the SMILES, hydrogens last

**F/C=C\c1cccc(Oc2ccccc2)c1**

Energy above the relaxed shape: 182.6 kJ/mol

Positions:
F1 -2.237 -0.425 -1.957
C2 -2.375 -1.788 -2.020
C3 -1.637 -2.632 -1.299
C4 -0.664 -2.282 -0.289
C5 0.085 -3.272 0.317
C6 0.954 -3.069 1.318
C7 1.211 -1.849 1.753
C8 0.617 -0.713 1.210
O9 0.824 0.557 1.727
C10 0.671 1.581 0.928
C11 1.163 1.601 -0.474
C12 1.112 2.717 -1.196
C13 0.450 3.901 -0.784
C14 -0.046 3.906 0.597
C15 0.116 2.725 1.337
C16 -0.434 -1.002 0.152
H17 -3.078 -2.152 -2.717
H18 -1.799 -3.659 -1.530
H19 -0.120 -4.353 0.006
H20 1.531 -3.953 1.707
H21 2.003 -1.529 2.530
H22 1.644 0.730 -0.822
H23 1.540 2.843 -2.210
H24 0.447 4.773 -1.342
H25 -0.518 4.807 0.975
H26 -0.405 2.748 2.412
H27 -0.907 -0.118 -0.290

Forces:
F1 -43.6 -123.6 -15.3
C2 91.0 71.0 52.3
C3 -19.1 100.6 -20.5
C4 31.9 35.2 32.5
C5 -166.1 -356.0 -157.0
C6 155.9 -369.6 47.5
C7 273.4 565.1 286.6
C8 -316.7 -176.1 -246.0
O9 21.9 -281.9 112.3
C10 117.1 121.4 -515.1
C11 -27.7 -148.8 366.0
C12 -58.6 319.3 -241.4
C13 -28.1 -192.8 445.1
C14 122.3 -39.1 -341.1
C15 -302.0 221.4 421.4
C16 216.3 294.0 193.8
H17 -70.3 20.8 -73.3
H18 -9.5 -58.2 6.5
H19 37.3 155.1 32.0
H20 -74.2 109.1 -26.8
H21 -120.3 -119.8 -100.6
H22 44.8 -78.0 -44.9
H23 -11.9 -82.1 66.8
H24 -10.1 127.8 -107.3
H25 2.0 -35.2 21.0
H26 140.9 -20.4 -217.8
H27 3.3 -59.1 23.7